## Computed conformers of O=C(CO)C[SiH3] (isolated molecules, atoms numbered as in the SMILES, hydrogens last, from a machine-learned potential, ±0.1 kcal/mol)

conformer: shape, energy above the lowest (kcal/mol)
1: O1-C2-C3-O4 4°; C2-C3-O4-H9 -4°; O1-C2-C5-Si6 -81°; hydrogen bond O4-H···O1 2.02 Å, 0.00
2: O1-C2-C3-O4 0°; C2-C3-O4-H9 0°; O1-C2-C5-Si6 -2°; hydrogen bond O4-H···O1 2.03 Å, 1.20
3: O1-C2-C3-O4 171°; C2-C3-O4-H9 -78°; O1-C2-C5-Si6 -91°, 3.48
4: O1-C2-C3-O4 -163°; C2-C3-O4-H9 83°; O1-C2-C5-Si6 -96°, 4.09
5: O1-C2-C3-O4 148°; C2-C3-O4-H9 -81°; O1-C2-C5-Si6 -24°, 5.51